Computed conformers (gas phase, atoms numbered as in the SMILES, hydrogens last, ±0.1 kcal/mol)

C[S@@](=O)[C@@H](O)C(=O)CCCl:

conformer: shape | energy above the lowest (kcal/mol)
1: C1-S2-C4-O5 61°; S2-C4-O5-H15 111°; S2-C4-C6-O7 -113°; C4-C6-C8-C9 42°; C6-C8-C9-Cl10 56°; hydrogen bond O5-H···O7 1.95 Å | 0.00
2: C1-S2-C4-O5 62°; S2-C4-O5-H15 112°; S2-C4-C6-O7 -113°; C4-C6-C8-C9 124°; C6-C8-C9-Cl10 -65°; hydrogen bond O5-H···O7 1.98 Å | 0.95
3: C1-S2-C4-O5 63°; S2-C4-O5-H15 106°; S2-C4-C6-O7 -106°; C4-C6-C8-C9 -173°; C6-C8-C9-Cl10 -177°; hydrogen bond O5-H···O7 1.99 Å | 0.97
4: C1-S2-C4-O5 65°; S2-C4-O5-H15 107°; S2-C4-C6-O7 -108°; C4-C6-C8-C9 -121°; C6-C8-C9-Cl10 -174°; hydrogen bond O5-H···O7 1.99 Å | 1.76

C[C@@H]1CN[C@@]2(/C=N\O)CCNC[C@H]12:

1: N4-C5-C6-N7 56°; C6-N7-O8-H22 -180°; N4 on C5 equatorial; C6 on C5 axial; C2 on C13 equatorial; hydrogen bond N4-H···O8 2.17 Å | 0.00
2: N4-C5-C6-N7 39°; C6-N7-O8-H22 -14°; N4 on C5 equatorial; C6 on C5 axial; C2 on C13 equatorial; hydrogen bond O8-H···N4 1.76 Å | 0.25
3: N4-C5-C6-N7 56°; C6-N7-O8-H22 179°; hydrogen bond N4-H···O8 2.17 Å | 3.57
4: N4-C5-C6-N7 35°; C6-N7-O8-H22 -12°; hydrogen bond O8-H···N4 1.76 Å | 4.26
5: N4-C5-C6-N7 63°; C6-N7-O8-H22 -179°; N4 on C5 equatorial; C6 on C5 axial; C2 on C13 equatorial | 4.55

ClC[P@@H]Cc1ccncc1:

1: Cl1-C2-P3-C4 -52°; C2-P3-C4-C5 -69°; P3-C4-C5-C6 102° | 0.00
2: Cl1-C2-P3-C4 72°; C2-P3-C4-C5 50°; P3-C4-C5-C6 -95° | 0.49
3: Cl1-C2-P3-C4 -52°; C2-P3-C4-C5 166°; P3-C4-C5-C6 80° | 1.25
4: Cl1-C2-P3-C4 -169°; C2-P3-C4-C5 51°; P3-C4-C5-C6 80° | 2.33
5: Cl1-C2-P3-C4 -169°; C2-P3-C4-C5 -72°; P3-C4-C5-C6 105° | 2.82

NS(=O)(=O)Cc1ccn[nH]1:

1: H11-N1-S2-O3 5°; N1-S2-C5-C6 60°; S2-C5-C6-C7 -129°; hydrogen bond N10-H···O3 2.28 Å | 0.00
2: H11-N1-S2-O3 179°; N1-S2-C5-C6 -55°; S2-C5-C6-C7 129°; hydrogen bond N10-H···O4 2.27 Å | 0.17
3: H11-N1-S2-O3 -2°; N1-S2-C5-C6 -177°; S2-C5-C6-C7 -129° | 1.17
4: H11-N1-S2-O3 -11°; N1-S2-C5-C6 -60°; S2-C5-C6-C7 -101° | 1.64

O=S(=O)(Nc1ncnc2oncc12)c1ccc(F)cn1:

1: O1-S2-N4-C5 -39°; S2-N4-C5-N6 -174°; O1-S2-C14-C15 -127° | 0.00
2: O1-S2-N4-C5 -167°; S2-N4-C5-N6 -7°; O1-S2-C14-C15 -118° | 2.76

C=C(CCO)c1cc2scnc2cc1N(C)CC(=O)OC:

1: C1-C2-C3-C4 59°; C2-C3-C4-O5 72°; C3-C4-O5-H28 -21°; C1-C2-C6-C7 72°; C13-C14-N15-C16 31° | 0.00
2: C1-C2-C3-C4 -132°; C2-C3-C4-O5 60°; C3-C4-O5-H28 -70°; C1-C2-C6-C7 52°; C13-C14-N15-C16 16° | 0.80
3: C1-C2-C3-C4 7°; C2-C3-C4-O5 178°; C3-C4-O5-H28 178°; C1-C2-C6-C7 58°; C13-C14-N15-C16 18° | 2.42
4: C1-C2-C3-C4 112°; C2-C3-C4-O5 76°; C3-C4-O5-H28 -62°; C1-C2-C6-C7 -58°; C13-C14-N15-C16 132° | 2.69
5: C1-C2-C3-C4 54°; C2-C3-C4-O5 66°; C3-C4-O5-H28 -23°; C1-C2-C6-C7 62°; C13-C14-N15-C16 68° | 2.94